# Computed conformers (isolated molecules, atoms numbered as in the SMILES, hydrogens last, ±0.4 kJ/mol)

## N#Cc1cc(C2CC2)nc([N+](=O)[O-])n1

| conformer | shape | ΔE (kJ/mol) |
| --- | --- | --- |
| 1 | C4-C5-C6-C7 -145°; N9-C10-N11-O12 -48° | 0.00 |
| 2 | C4-C5-C6-C7 35°; N9-C10-N11-O12 179° | 10.97 |

## N#Cc1cc(CN)nc(C(=O)O)n1

| conformer | shape | ΔE (kJ/mol) |
| --- | --- | --- |
| 1 | C4-C5-C6-N7 14°; C5-C6-N7-H17 -158°; N8-C9-C10-O11 -1°; C9-C10-O12-H19 0°; hydrogen bond O12-H···N13 2.00 Å | 0.00 |
| 2 | C4-C5-C6-N7 -180°; C5-C6-N7-H17 58°; N8-C9-C10-O11 0°; C9-C10-O12-H19 0°; hydrogen bond O12-H···N13 2.01 Å | 4.20 |
| 3 | C4-C5-C6-N7 180°; C5-C6-N7-H17 -59°; N8-C9-C10-O11 -180°; C9-C10-O12-H19 0°; hydrogen bond O12-H···N8 1.99 Å | 9.52 |
| 4 | C4-C5-C6-N7 14°; C5-C6-N7-H17 -161°; N8-C9-C10-O11 179°; C9-C10-O12-H19 -180° | 9.96 |

## N#Cc1nc(CN)cc([N+](=O)[O-])n1

| conformer | shape | ΔE (kJ/mol) |
| --- | --- | --- |
| 1 | N4-C5-C6-N7 167°; C5-C6-N7-H16 159°; C8-C9-N10-O11 7° | 0.00 |
| 2 | N4-C5-C6-N7 -38°; C5-C6-N7-H16 -63°; C8-C9-N10-O11 176° | 4.20 |

## N#Cc1nc(O)cc(Cl)n1

| conformer | shape | ΔE (kJ/mol) |
| --- | --- | --- |
| 1 | N4-C5-O6-H11 0° | 0.00 |
| 2 | N4-C5-O6-H11 180° | 20.10 |

## NC(=O)c1cc(C=O)nc(CO)n1

| conformer | shape | ΔE (kJ/mol) |
| --- | --- | --- |
| 1 | H14-N1-C2-O3 -1°; N1-C2-C4-C5 180°; C5-C6-C7-O8 0°; N9-C10-C11-O12 -1°; C10-C11-O12-H20 1°; hydrogen bond O12-H···N9 2.04 Å | 0.00 |
| 2 | H14-N1-C2-O3 180°; N1-C2-C4-C5 -180°; C5-C6-C7-O8 0°; N9-C10-C11-O12 180°; C10-C11-O12-H20 0°; hydrogen bond O12-H···N13 2.06 Å | 3.68 |
| 3 | H14-N1-C2-O3 0°; N1-C2-C4-C5 -180°; C5-C6-C7-O8 -180°; N9-C10-C11-O12 1°; C10-C11-O12-H20 -2°; hydrogen bond O12-H···N9 2.03 Å | 10.10 |
| 4 | H14-N1-C2-O3 1°; N1-C2-C4-C5 179°; C5-C6-C7-O8 0°; N9-C10-C11-O12 -97°; C10-C11-O12-H20 177° | 16.88 |
| 5 | H14-N1-C2-O3 1°; N1-C2-C4-C5 -180°; C5-C6-C7-O8 -180°; N9-C10-C11-O12 180°; C10-C11-O12-H20 0°; hydrogen bond O12-H···N13 2.06 Å | 17.65 |

## NC(=O)c1cc(C=O)nc(S)n1

| conformer | shape | ΔE (kJ/mol) |
| --- | --- | --- |
| 1 | H13-N1-C2-O3 -180°; N1-C2-C4-C5 -180°; C5-C6-C7-O8 1°; N9-C10-S11-H17 1° | 0.00 |
| 2 | H13-N1-C2-O3 -1°; N1-C2-C4-C5 180°; C5-C6-C7-O8 179°; N9-C10-S11-H17 0° | 11.96 |
| 3 | H13-N1-C2-O3 -180°; N1-C2-C4-C5 180°; C5-C6-C7-O8 180°; N9-C10-S11-H17 -180° | 15.52 |
| 4 | H13-N1-C2-O3 9°; N1-C2-C4-C5 -35°; C5-C6-C7-O8 1°; N9-C10-S11-H17 -179° | 30.08 |
| 5 | H13-N1-C2-O3 8°; N1-C2-C4-C5 -37°; C5-C6-C7-O8 2°; N9-C10-S11-H17 0° | 31.84 |